## Bond lengths and angles, computed (gas phase, atoms numbered as in the SMILES, hydrogens last)

### C=C(C#CC)/C=C\OC(C)=O

bond: length (Å)
- C1=C2: 1.348
- C2-C3: 1.433
- C3#C4: 1.207
- C4-C5: 1.458
- C2-C6: 1.463
- C6=C7: 1.336
- C7-O8: 1.373
- O8-C9: 1.363
- C9-C10: 1.496
- C9=O11: 1.199
- C1-H12: 1.079
- C1-H13: 1.081
- C5-H14: 1.089
- C5-H15: 1.089
- C5-H16: 1.089
- C6-H17: 1.082
- C7-H18: 1.079
- C10-H19: 1.088
- C10-H20: 1.088
- C10-H21: 1.084

angle: value (degrees)
- C1-C2-C3: 119.5
- C1-C2-C6: 119.3
- C3-C2-C6: 121.2
- C2-C3-C4: 178.2
- C3-C4-C5: 179.0
- C2-C6-C7: 129.7
- C6-C7-O8: 122.1
- C7-O8-C9: 117.1
- O8-C9-C10: 109.7
- O8-C9-O11: 123.9
- C10-C9-O11: 126.4

### C=C(C#CC)/C=C\P(C)C

bond: length (Å)
- C1=C2: 1.348
- C2-C3: 1.431
- C3#C4: 1.208
- C4-C5: 1.456
- C2-C6: 1.465
- C6=C7: 1.346
- C7-P8: 1.824
- P8-C9: 1.843
- P8-C10: 1.840
- C1-H11: 1.081
- C1-H12: 1.079
- C5-H13: 1.088
- C5-H14: 1.089
- C5-H15: 1.090
- C6-H16: 1.085
- C7-H17: 1.087
- C9-H18: 1.088
- C9-H19: 1.090
- C9-H20: 1.090
- C10-H21: 1.089
- C10-H22: 1.091
- C10-H23: 1.090

angle: value (degrees)
- C1-C2-C3: 120.6
- C1-C2-C6: 120.0
- C3-C2-C6: 119.4
- C2-C3-C4: 177.0
- C3-C4-C5: 176.3
- C2-C6-C7: 129.0
- C6-C7-P8: 130.8
- C7-P8-C9: 100.1
- C7-P8-C10: 97.0
- C9-P8-C10: 98.4